Distorted molecules, calculated positions (Å) and forces (eV/Å, ±0.009). Atoms in the order of the SMILES, hydrogens last

COC/C(=N\CS(C)(=O)=O)OC:

Energy above the relaxed shape: 2.206 eV

atom x y z Fx Fy Fz
C1 -0.740 -2.871 1.311 -0.640 -4.384 -2.983
O2 -0.049 -2.527 0.173 1.132 0.252 -2.272
C3 -0.737 -1.627 -0.713 0.328 0.618 3.036
C4 -0.872 -0.268 0.083 2.492 0.478 -1.576
N5 0.079 0.553 0.493 -2.455 -2.764 -0.486
C6 1.383 0.031 0.246 0.933 8.194 1.610
S7 2.006 0.881 -1.225 0.140 -0.091 -0.602
C8 1.927 2.607 -0.855 -4.866 -0.298 -5.420
O9 3.402 0.637 -1.335 1.068 -0.721 -0.045
O10 1.143 0.504 -2.320 0.015 0.524 0.404
O11 -2.130 0.093 0.131 -0.354 -2.247 -1.257
C12 -2.335 1.266 0.711 -5.198 3.309 3.336
H13 -0.907 -2.096 1.872 -0.657 4.333 3.640
H14 -0.194 -3.668 1.783 0.277 -0.016 0.419
H15 -1.725 -3.280 1.046 -0.048 -0.109 0.005
H16 -1.737 -1.998 -0.873 -0.379 -0.027 -0.317
H17 -0.180 -1.495 -1.627 0.232 -0.012 -0.064
H18 1.579 -0.897 0.105 0.748 -6.233 -0.901
H19 2.079 0.460 1.030 -0.655 -0.732 -0.628
H20 2.498 2.864 -0.103 2.875 1.173 3.753
H21 0.847 2.799 -0.716 0.498 0.089 0.598
H22 2.111 3.204 -1.808 0.367 -1.128 1.149
H23 -1.979 2.136 0.238 0.790 0.716 -1.062
H24 -1.977 1.288 1.728 0.405 -0.040 0.378
H25 -3.546 1.478 0.861 2.946 -0.883 -0.713

CC#C/C=C\OCc1ccc(Cl)cc1:

Energy above the relaxed shape: 6.952 eV

atom x y z Fx Fy Fz
C1 2.688 3.880 0.938 3.303 -0.467 1.294
C2 2.693 2.353 0.791 0.687 21.057 3.719
C3 2.626 1.315 0.514 -0.886 -23.106 -5.620
C4 2.629 -0.337 0.191 -0.880 7.788 0.892
C5 1.752 -0.817 -0.644 -0.920 18.840 -0.127
O6 0.898 0.029 -1.477 2.267 -3.338 1.997
C7 -0.141 -0.840 -1.988 -3.695 8.563 6.955
C8 -1.254 -1.006 -0.802 2.069 -3.308 -3.953
C9 -2.101 -2.118 -0.955 2.626 1.865 -3.120
C10 -3.085 -2.234 -0.084 -3.581 -3.798 0.646
C11 -3.248 -1.482 1.084 1.116 -0.397 -3.069
Cl12 -4.393 -1.771 2.190 -2.353 -0.731 2.058
C13 -2.384 -0.467 1.192 1.354 1.443 4.086
C14 -1.340 -0.342 0.343 3.230 4.913 -0.838
H15 1.855 4.451 0.543 -0.138 -0.541 -0.152
H16 3.721 4.408 0.549 -2.568 -1.613 0.665
H17 2.755 4.022 2.051 -0.306 0.343 -0.979
H18 3.309 -0.772 0.820 1.240 -1.693 1.007
H19 1.770 -1.653 -0.691 -0.793 -18.267 -2.234
H20 0.186 -1.609 -2.404 2.667 -6.998 -3.236
H21 -0.518 -0.130 -2.646 -1.404 0.483 -1.784
H22 -1.928 -2.663 -1.924 -0.850 -0.031 1.388
H23 -3.729 -3.108 -0.337 -0.022 0.827 0.894
H24 -2.236 0.056 2.170 -0.816 -0.163 -0.987
H25 -0.594 0.552 0.404 -1.345 -1.669 0.495

C#CC[C@@H](CN)Cc1ccc(C)cc1:

Energy above the relaxed shape: 0.477 eV

atom x y z Fx Fy Fz
C1 -3.624 0.870 0.704 2.157 -1.249 0.722
C2 -2.599 0.291 1.044 -1.761 1.390 -0.622
C3 -1.364 -0.380 1.404 -0.591 -0.650 1.612
C4 -1.012 -1.480 0.401 2.660 -0.157 0.909
C5 -2.073 -2.515 0.212 -0.580 -0.450 0.843
N6 -2.457 -3.100 1.535 0.632 -0.215 -1.293
C7 -0.576 -0.898 -0.931 0.173 0.451 -0.423
C8 0.566 0.108 -0.843 0.031 -1.109 0.100
C9 1.900 -0.319 -0.630 -2.441 -3.455 -0.443
C10 2.908 0.552 -0.518 2.443 -0.061 0.341
C11 2.720 1.907 -0.621 -0.816 1.560 -0.123
C12 3.887 2.855 -0.514 -0.847 0.617 -0.517
C13 1.420 2.371 -0.861 -0.627 -0.545 0.228
C14 0.327 1.451 -0.947 1.824 1.300 0.008
H15 -4.497 1.383 0.454 -0.687 0.358 -0.218
H16 -0.569 0.357 1.582 -0.088 -0.300 -0.442
H17 -1.533 -0.854 2.422 0.238 0.382 -1.109
H18 -0.107 -1.974 0.870 -0.886 0.244 -0.502
H19 -1.671 -3.336 -0.390 -0.112 0.209 -0.050
H20 -2.912 -2.038 -0.321 0.027 -0.327 0.070
H21 -3.069 -2.465 2.001 -0.562 0.186 0.325
H22 -2.939 -3.976 1.366 -0.117 0.273 0.215
H23 -1.460 -0.391 -1.327 0.091 0.064 -0.304
H24 -0.306 -1.701 -1.636 -0.104 0.165 0.268
H25 2.043 -1.462 -0.617 0.083 1.954 0.158
H26 3.930 0.199 -0.350 -0.343 -0.012 -0.057
H27 4.302 3.010 -1.528 0.146 -0.051 0.667
H28 3.520 3.827 -0.146 0.264 -0.295 -0.202
H29 4.622 2.493 0.190 0.344 -0.131 -0.075
H30 1.195 3.439 -0.934 0.249 -0.332 -0.008
H31 -0.645 1.837 -1.120 -0.798 0.183 -0.078

CC(C)(C)C[C@@H](CN)B(O)O:

Energy above the relaxed shape: 6.258 eV

atom x y z Fx Fy Fz
C1 -1.680 -1.469 0.497 4.281 -4.518 0.343
C2 -1.504 -0.355 -0.299 -2.134 7.879 -6.601
C3 -2.296 -0.514 -1.772 -3.920 2.233 3.768
C4 -2.076 0.930 0.379 7.214 -2.042 2.658
C5 -0.231 0.163 -0.927 3.592 -13.364 7.394
C6 0.865 0.315 0.173 1.088 -1.629 1.305
C7 1.900 -0.977 0.310 0.917 4.692 2.978
N8 2.916 -0.855 1.509 -10.182 7.865 -1.263
B9 1.721 1.579 -0.035 -0.057 3.818 -0.221
O10 2.893 1.739 0.570 2.733 -2.197 1.104
O11 1.255 2.812 -0.698 -2.157 -5.221 0.283
H12 -1.257 -2.297 -0.197 -0.929 0.351 1.525
H13 -2.607 -1.727 0.916 -1.386 0.037 0.082
H14 -0.935 -1.376 1.303 -0.334 -0.402 0.234
H15 -2.354 0.417 -2.419 0.609 -1.065 0.929
H16 -2.031 -1.371 -2.321 0.401 -1.081 -0.485
H17 -3.404 -0.586 -1.319 1.815 -0.360 -1.648
H18 -1.564 1.168 1.412 -0.773 -0.664 -1.897
H19 -2.963 0.710 0.565 -8.124 -1.664 2.075
H20 -2.078 1.783 -0.124 0.498 3.470 -2.689
H21 -0.153 0.910 -1.434 -0.688 8.472 -5.966
H22 0.181 -0.787 -1.519 -0.616 1.966 0.422
H23 0.420 0.406 1.230 0.403 0.044 -1.448
H24 1.424 -1.834 0.389 -2.726 -3.885 0.567
H25 2.462 -1.042 -0.516 2.097 0.080 -3.228
H26 3.521 -1.456 1.663 7.028 -7.573 0.671
H27 2.255 -0.940 2.318 1.093 0.516 -0.666
H28 3.322 0.849 0.966 -1.775 2.231 -0.757
H29 1.740 3.578 -0.623 2.034 2.012 0.532